## Computed reaction thermochemistry (gas phase, 298.15 K, from a machine-learned potential, ±0.6 kcal/mol)

reaction: reaction enthalpy (kcal/mol) | ΔG (kcal/mol) | log10 K
N#Cc1cc[nH]c1 + chlorine, ClCl → N#Cc1cc[nH]c1Cl + hydrogen chloride, Cl: -25.5 | -25.2 | 18.4